Proton affinities (computed, isolated molecules, 298.15 K, from a machine-learned potential, ±2 kJ/mol)

CC(C)(C)C1CCNC(=O)C1:

ion formed: atom; proton affinity (kJ/mol)
CC(C)(C)C1CCNC(=[OH+])C1: O; 922.8

COCCC(C)C(C)(C)C:

C[OH+]CCC(C)C(C)(C)C: O; 833.6

COc1ccc(-c2cnn[nH]2)cc1:

COc1ccc(-c2c[nH+]n[nH]2)cc1: N; 935.2
COc1ccc(-c2cn[nH+][nH]2)cc1: N; 893.0
C[OH+]c1ccc(-c2cnn[nH]2)cc1: O; 757.6